Isomers of C10H15NO (computed, isolated molecules, 298.15 K, ±0.5 kcal/mol):

isomer: relative enthalpy (kcal/mol)
C#C[C@@]12NCC[C@@H]1COC[C@@H]2C: 50.0
C[C@@H](CCCO)c1cccnc1: 6.2
COc1ncc(C(C)C)cc1C: 0.0